Proton affinities, computed (gas phase, 298.15 K, from a machine-learned potential, ±0.02 eV):

C#CC=CC=CC=O:

ion formed: atom, proton affinity (eV)
C#CC=CC=CC=[OH+]: O, 8.818

C#CCC=CC=CN:

C#CCC=CC=C[NH3+]: N, 9.251

C=C(C)C=CC=CC=O:

C=C(C)C=CC=CC=[OH+]: O, 9.114